Isomers of C7H12F2, computed (gas phase, 298.15 K, machine-learned potential, ±0.008 eV)

isomer: relative enthalpy (eV)
C[C@@H]1CCC[C@H]1C(F)F: 0.000
C[C@@H]1CCC[C@@H]1C(F)F: 0.065